**Bond dissociation enthalpy by substituent (calculated, isolated molecules, 298.15 K, ±0.4 kcal/mol)**

| substituent | molecule | product | bond dissociation enthalpy (kcal/mol) |
| --- | --- | --- | --- |
| methyl | CCC(C)Cl | [CH2]C(Cl)CC + [H] | 101.6 |
| tert-butyl | CC(Cl)CC(C)(C)C | [CH2]C(Cl)CC(C)(C)C + [H] | 100.8 |
| hydroxymethyl | CC(Cl)CCO | [CH2]C(Cl)CCO + [H] | 101.7 |
| methoxy | COCC(C)Cl | [CH2]C(Cl)COC + [H] | 102.3 |
| mercapto | CC(Cl)CS | [CH2]C(Cl)CS + [H] | 101.8 |
| amino | CC(Cl)CN | [CH2]C(Cl)CN + [H] | 101.6 |
| acetamido | CC(=O)NCC(C)Cl | [CH2]C(Cl)CNC(C)=O + [H] | 101.9 |
| ethyl | CCCC(C)Cl | [CH2]C(Cl)CCC + [H] | 101.6 |
| methoxycarbonyl | COC(=O)CC(C)Cl | [CH2]C(Cl)CC(=O)OC + [H] | 102.0 |
| nitro | CC(Cl)C[N+](=O)[O-] | [CH2]C(Cl)C[N+](=O)[O-] + [H] | 102.2 |
| H | CC(C)Cl | [CH2]C(C)Cl + [H] | 101.6 |
| carboxy | CC(Cl)CC(=O)O | [CH2]C(Cl)CC(=O)O + [H] | 102.2 |
| benzyl | CC(Cl)CCc1ccccc1 | [CH2]C(Cl)CCc1ccccc1 + [H] | 101.6 |
| chloro | CC(Cl)CCl | [CH2]C(Cl)CCl + [H] | 102.1 |
| cyano | CC(Cl)CC#N | [CH2]C(Cl)CC#N + [H] | 102.4 |
| acetyl | CC(=O)CC(C)Cl | [CH2]C(Cl)CC(C)=O + [H] | 102.0 |
| hydroxy | CC(Cl)CO | [CH2]C(Cl)CO + [H] | 101.6 |
| cyclopropyl | CC(Cl)CC1CC1 | [CH2]C(Cl)CC1CC1 + [H] | 101.6 |
| phenyl | CC(Cl)Cc1ccccc1 | [CH2]C(Cl)Cc1ccccc1 + [H] | 102.0 |
| ethynyl | C#CCC(C)Cl | C#CCC([CH2])Cl + [H] | 102.1 |